## Dissociation curves, computed (isolated molecules, molecules kept rigid in the shapes that they have in contact, zero with the same shapes far apart, machine-learned potential, ±0.4 kJ/mol)

### CN and FF, N···F

| distance (Å) | energy (kJ/mol) |
| --- | --- |
| 2.02 | -1 |
| 2.22 | -10 |
| 2.42 | -12 |
| 2.62 | -11 |
| 2.82 | -9 |
| 3.12 | -7 |
| 3.42 | -5 |
| 3.92 | -3 |
| 4.42 | -1 |
| 5.42 | 0 |
| 6.42 | 0 |
| 8.42 | 0 |

### C#CCN=C and O=c1cccc[nH]1, N···H

| distance (Å) | energy (kJ/mol) |
| --- | --- |
| 1.55 | -19 |
| 1.75 | -40 |
| 1.95 | -45 |
| 2.15 | -43 |
| 2.35 | -37 |
| 2.65 | -29 |
| 2.95 | -21 |
| 3.45 | -13 |
| 3.95 | -8 |
| 4.95 | -3 |
| 5.95 | -1 |
| 7.95 | 0 |

### N#C/C=N/O and O=c1cccc[nH]1, H···O

| distance (Å) | energy (kJ/mol) |
| --- | --- |
| 1.21 | -20 |
| 1.41 | -73 |
| 1.61 | -84 |
| 1.81 | -78 |
| 2.01 | -67 |
| 2.31 | -50 |
| 2.61 | -36 |
| 3.11 | -21 |
| 3.61 | -13 |
| 4.61 | -6 |
| 5.61 | -3 |
| 7.61 | -1 |

### CS(C)=O and NC=O, O···H

| distance (Å) | energy (kJ/mol) |
| --- | --- |
| 1.47 | -19 |
| 1.67 | -44 |
| 1.87 | -50 |
| 2.07 | -47 |
| 2.27 | -41 |
| 2.57 | -31 |
| 2.87 | -24 |
| 3.37 | -15 |
| 3.87 | -10 |
| 4.87 | -4 |
| 5.87 | -2 |
| 7.87 | -1 |

### F/C=C/CS and O=c1cc[nH]c(=O)[nH]1, S···H

| distance (Å) | energy (kJ/mol) |
| --- | --- |
| 2.00 | -17 |
| 2.20 | -32 |
| 2.40 | -35 |
| 2.60 | -33 |
| 2.80 | -29 |
| 3.10 | -23 |
| 3.40 | -17 |
| 3.90 | -11 |
| 4.40 | -7 |
| 5.40 | -3 |
| 6.40 | -2 |
| 8.40 | -1 |

### [SiH3]C=S and CSC, Si···S

| distance (Å) | energy (kJ/mol) |
| --- | --- |
| 3.02 | -14 |
| 3.22 | -25 |
| 3.42 | -27 |
| 3.62 | -26 |
| 3.82 | -23 |
| 4.12 | -18 |
| 4.42 | -13 |
| 4.92 | -8 |
| 5.42 | -5 |
| 6.42 | -2 |
| 7.42 | -1 |
| 9.42 | 0 |